# Proton affinities (calculated, gas phase, 298.15 K, machine-learned potential, ±2 kJ/mol)

## FC(F)(F)OC1CCCCC2CCOCCCC21

ion formed,atom,proton affinity (kJ/mol)
FC(F)(F)OC1CCCCC2CC[OH+]CCCC21,O,833.9
FC(F)(F)[OH+]C1CCCCC2CCOCCCC21,O,739.0

## O=C(O)CS(=O)(=O)NCC(F)(F)F

ion formed,atom,proton affinity (kJ/mol)
O=S(=O)(CC(O)=[OH+])NCC(F)(F)F,O,804.0
O=C(O)CS(=O)(=[OH+])NCC(F)(F)F,O,802.0

## CC(C)(C)C1CCC(C#N)C1

ion formed,atom,proton affinity (kJ/mol)
CC(C)(C)C1CCC(C#[NH+])C1,N,821.6

## COC1CCN(C#N)CC1

ion formed,atom,proton affinity (kJ/mol)
COC1CCN(C#[NH+])CC1,N,882.3
COC1CC[NH+](C#N)CC1,N,828.7
C[OH+]C1CCN(C#N)CC1,O,812.9

## C#CCC=CC(=O)CC1CC1

ion formed,atom,proton affinity (kJ/mol)
C#CCC=CC(=[OH+])CC1CC1,O,886.1

## C#CCSSCCOC

ion formed,atom,proton affinity (kJ/mol)
C#CCSSCC[OH+]C,O,853.0
C#CCS[SH+]CCOC,S,833.1
C#CC[SH+]SCCOC,S,831.2

## C=NCOC(F)(F)F

ion formed,atom,proton affinity (kJ/mol)
C=[NH+]COC(F)(F)F,N,853.4

## CSC1CCCC(C(C)C)O1

ion formed,atom,proton affinity (kJ/mol)
C[SH+]C1CCCC(C(C)C)O1,S,862.0
CSC1CCCC(C(C)C)[OH+]1,O,860.1

## NC(=O)c1ccc2nc(O)[nH]c2c1

ion formed,atom,proton affinity (kJ/mol)
NC(=O)c1ccc2[nH+]c(O)[nH]c2c1,N,917.8
NC(=[OH+])c1ccc2nc(O)[nH]c2c1,O,911.0

## NC1CC(c2ccccc2)CCC1=O

ion formed,atom,proton affinity (kJ/mol)
[NH3+]C1CC(c2ccccc2)CCC1=O,N,934.9

## NC(=O)c1cscc1C(F)(F)F

ion formed,atom,proton affinity (kJ/mol)
NC(=[OH+])c1cscc1C(F)(F)F,O,877.0